A distorted molecule, computed positions (Å), relaxed positions (Å), forces (meV/Å, ±9) and work on the way back, half of force times distance (meV). Atoms in the order of the SMILES, hydrogens last

# CCOP(=O)(OC)OC

atom x y z x0 y0 z0 Fx Fy Fz work
C1 0.846 -1.314 -2.823 0.811 -1.231 -2.845 -8287 2628 -869 264
C2 0.174 -0.220 -1.937 0.183 -0.183 -1.965 4 2117 -1028 54
O3 0.428 -0.530 -0.577 0.442 -0.548 -0.594 1061 -1690 -589 28
P4 -0.230 0.267 0.511 -0.245 0.287 0.545 5090 1686 4820 61
O5 -1.576 0.611 0.400 -1.655 0.604 0.340 -4773 1079 -834 210
O6 0.085 -0.583 1.904 0.080 -0.555 1.832 2334 5176 -3250 184
C7 -0.775 -1.567 2.033 -0.786 -1.652 2.153 4778 -4317 5010 458
O8 0.757 1.616 0.696 0.714 1.523 0.691 695 -6488 -3523 296
C9 0.336 2.548 1.483 0.274 2.625 1.498 -3644 1967 5943 233
H10 0.589 -0.918 -3.821 0.625 -0.993 -3.891 38 -928 49 34
H11 1.758 -1.133 -2.698 1.886 -1.275 -2.684 7769 272 1086 486
H12 0.409 -2.247 -2.575 0.386 -2.210 -2.632 125 -923 -80 -16
H13 -0.920 -0.022 -2.088 -0.895 -0.125 -2.110 840 -798 92 51
H14 0.628 0.842 -2.051 0.615 0.802 -2.147 -357 -1817 -465 61
H15 -0.564 -2.352 1.451 -0.651 -2.456 1.432 218 -2815 -2885 164
H16 -0.553 -2.034 3.055 -0.496 -1.992 3.141 147 360 -851 -25
H17 -1.681 -1.399 2.206 -1.823 -1.322 2.154 -7752 2217 127 632
H18 0.888 3.393 1.418 0.989 3.424 1.341 2085 2555 -598 168
H19 -0.687 2.862 1.284 -0.721 2.938 1.190 -313 -105 -12 2
H20 0.368 2.333 2.653 0.266 2.337 2.547 -60 -177 -2144 116

Sum of the work: 3458 meV. Energy above the relaxed shape: 3453 meV